Computed forces (±0.009 eV/Å), one bond to hydrogen stretched or pressed. Atoms in the order of the SMILES, hydrogens last

molecule	bond	relaxed length (Å)	length (Å)	force on H, away from its neighbour (eV/Å)	energy above the relaxed shape (eV)
C/N=C(/Cc1ccccc1)C1CC1	C1–H16	1.085	1.193	-2.643	0.157